Bonds broken and formed (calculated, gas phase, 298.15 K, bond dissociation enthalpies in kJ/mol, from a machine-learned potential, ±2 kJ/mol)

O=[N+]([O-])c1ccsc1 + hydrogen peroxide (OO) -> water (O) + O=[N+]([O-])c1cscc1O; broken H-C in O=[N+]([O-])c1ccsc1 494, O-O in hydrogen peroxide (OO) 210; formed H-O in water (O) 496, C-O in O=[N+]([O-])c1cscc1O 490; ΔH 704 - 986 = -282 kJ/mol

O=[N+]([O-])c1cscc1S + hydrogen ([H][H]) -> O=[NH+][O-] + Sc1ccsc1; broken N-C in O=[N+]([O-])c1cscc1S 308, H-H in hydrogen ([H][H]) 435; formed N-H in O=[NH+][O-] 294, C-H in Sc1ccsc1 484; ΔH 743 - 778 = -35 kJ/mol